A relaxed molecule: calculated positions (nm); atoms in the order of the SMILES, hydrogens last

25
C6H16N2O
C 0.1932 -0.0167 -0.0253
C 0.0606 0.0566 -0.0463
C 0.0630 0.1878 0.0324
C 0.0462 0.0906 -0.1949
C -0.0589 -0.0313 -0.0020
N -0.0642 -0.1527 -0.0818
O -0.1764 0.0479 -0.0183
C -0.0517 -0.0742 0.1449
N -0.1759 -0.1446 0.1799
H 0.1928 -0.1136 -0.0748
H 0.2149 -0.0319 0.0804
H 0.2742 0.0434 -0.0669
H 0.1439 0.2505 -0.0053
H -0.0308 0.2417 0.0214
H 0.0816 0.1715 0.1385
H 0.1240 0.1615 -0.2234
H -0.0506 0.1358 -0.2155
H 0.0585 0.0025 -0.2579
H -0.1452 -0.2061 -0.0530
H -0.0811 -0.1279 -0.1784
H -0.2447 0.0004 0.0307
H 0.0369 -0.1353 0.1614
H -0.0448 0.0151 0.2065
H -0.1640 -0.2446 0.1717
H -0.2016 -0.1266 0.2757

Bonds of each atom but hydrogen, with their lengths:
C1: C2 0.1530, H10 0.1088, H11 0.1090, H12 0.1091
C2: C1 0.1530, C3 0.1530, C4 0.1531, C5 0.1548
C3: C2 0.1530, H13 0.1091, H14 0.1087, H15 0.1089
C4: C2 0.1531, H16 0.1090, H17 0.1088, H18 0.1090
C5: C2 0.1548, N6 0.1454, O7 0.1426, C8 0.1532
N6: C5 0.1454, H19 0.1012, H20 0.1012
O7: C5 0.1426, H21 0.0966
C8: C5 0.1532, N9 0.1470, H22 0.1089, H23 0.1087
N9: C8 0.1470, H24 0.1010, H25 0.1008

SMILES: CC(C)(C)[C@](N)(O)CN